Reaction thermochemistry (calculated, isolated molecules, 298.15 K, from a machine-learned potential, ±0.8 kcal/mol)

reaction: type | reaction enthalpy (kcal/mol)
- CC(=O)Oc1c[nH]c(S(C)(=O)=O)n1 + chlorine, ClCl -> CC(=O)Oc1c[nH]c(S(=O)(=O)CCl)n1 + hydrogen chloride, Cl: chlorination of a saturated carbon | -22.9
- CC(=O)Oc1c[nH]c(S)n1 + chlorine, ClCl -> CC(=O)Oc1nc(S)[nH]c1Cl + hydrogen chloride, Cl: chlorination of the aromatic ring | -23.9
- CC(=O)Oc1c[nH]c([N+](=O)[O-])n1 + nitric acid, O[N+](=O)[O-] -> CC(=O)Oc1nc([N+](=O)[O-])[nH]c1[N+](=O)[O-] + water, O: nitration of the aromatic ring with nitric acid | -22.2
- CC(=O)Oc1c[nH]cn1 + water, O -> acetic acid, CC(=O)O + Oc1c[nH]cn1: hydrolysis of the C(=O)-O bond | -2.3
- CC(=O)Oc1nc(-c2ccccc2)c[nH]1 + chlorine, ClCl -> CC(=O)Oc1nc(-c2ccc(Cl)cc2)c[nH]1 + hydrogen chloride, Cl: chlorination of the aromatic ring | -29.7
- CC(=O)Oc1nc(Br)c[nH]1 + hydrogen chloride, Cl -> CC(=O)Oc1nc(Cl)c[nH]1 + hydrogen bromide, Br: exchange of bromine for chlorine | 0.9
- CC(=O)Oc1nc(C#N)c[nH]1 + water, O -> CC(=O)Oc1nc(C(N)=O)c[nH]1: addition of water to the C≡N bond | -23.1
- CC(=O)Oc1nc(C(=O)O)c[nH]1 + methanol, CO -> COC(=O)c1c[nH]c(OC(C)=O)n1 + water, O: esterification with methanol | -3.3
- CC(=O)Oc1nc(C(C)(C)C)c[nH]1 + chlorine, ClCl -> CC(=O)Oc1nc(C(C)(C)C)c(Cl)[nH]1 + hydrogen chloride, Cl: chlorination of the aromatic ring | -24.2
- CC(=O)Oc1nc(C(C)=O)c[nH]1 + water, O -> acetic acid, CC(=O)O + CC(=O)c1c[nH]c(O)n1: hydrolysis of the C(=O)-O bond | -3.8
- CC(=O)Oc1nc(C)c[nH]1 + nitric acid, O[N+](=O)[O-] -> CC(=O)Oc1nc(C)c([N+](=O)[O-])[nH]1 + water, O: nitration of the aromatic ring with nitric acid | -29.3
- CC(=O)Oc1nc(CN)c[nH]1 + nitric acid, O[N+](=O)[O-] -> CC(=O)Oc1nc(CN)c([N+](=O)[O-])[nH]1 + water, O: nitration of the aromatic ring with nitric acid | -28.8